Computed bond dissociation enthalpy by substituent (isolated molecules, 298.15 K, ±3 kJ/mol):

substituent,molecule,product,bond dissociation enthalpy (kJ/mol)
hydroxy,NC(=O)CCCCCO,NC(=O)C[CH]CCCO + [H],407
hydroxymethyl,NC(=O)CCCCCCO,NC(=O)C[CH]CCCCO + [H],408
cyano,N#CCCCCCC(N)=O,N#CCCC[CH]CC(N)=O + [H],413
acetamido,CC(=O)NCCCCCC(N)=O,CC(=O)NCCC[CH]CC(N)=O + [H],414
mercapto,NC(=O)CCCCCS,NC(=O)C[CH]CCCS + [H],414
tert-butyl,CC(C)(C)CCCCCC(N)=O,CC(C)(C)CCC[CH]CC(N)=O + [H],415
vinyl,C=CCCCCCC(N)=O,C=CCCC[CH]CC(N)=O + [H],416
benzyl,NC(=O)CCCCCCc1ccccc1,NC(=O)C[CH]CCCCc1ccccc1 + [H],418